Calculated bond dissociation enthalpies (gas phase, 298.15 K, some bonds left out, machine-learned potential, ±2 kJ/mol):

COC1CCC(C(F)(F)F)C1:

bond: radicals formed, bond dissociation enthalpy (kJ/mol)
- C-O: [CH3] (methyl radical) + [O]C1CCC(C(F)(F)F)C1, 351.1
- C-O: C[O] (methoxy radical) + FC(F)(F)C1C[CH]CC1, 356.0
- C-H: CO[C]1CCC(C(F)(F)F)C1 + [H] (hydrogen atom), 398.4
- C-H: [CH2]OC1CCC(C(F)(F)F)C1 + [H] (hydrogen atom), 399.8
- C-H: COC1C[CH]C(C(F)(F)F)C1 + [H] (hydrogen atom), 410.1
- C-H: COC1[CH]CC(C(F)(F)F)C1 + [H] (hydrogen atom), 410.5
- C-H: COC1CC[C](C(F)(F)F)C1 + [H] (hydrogen atom), 411.3
- C-H: COC1[CH]C(C(F)(F)F)CC1 + [H] (hydrogen atom), 414.9
- C-C: COC1C[CH]CC1 + F[C](F)F, 417.3
- C-F: COC1CCC([C](F)F)C1 + [F] (fluorine atom), 536.6

CC(=O)NC12CCCCC1CCN(C)CC2:

- C-N: CC(=O)NC12CCCCC1CC[N]CC2 + [CH3] (methyl radical), 324.6
- C-C: [CH3] (methyl radical) + CN1CCC2CCCCC2(N[C]=O)CC1, 363.0
- C-H: CC(=O)NC12C[CH]N(C)CCC1CCCC2 + [H] (hydrogen atom), 374.9
- C-H: [CH2]N1CCC2CCCCC2(NC(C)=O)CC1 + [H] (hydrogen atom), 381.0
- C-N: CC([NH])=O + CN1CC[C]2CCCCC2CC1, 389.4
- C-N: C[C]=O (acetyl radical) + CN1CCC2CCCCC2([NH])CC1, 400.7
- C-H: CC(=O)NC12CCCC[C]1CCN(C)CC2 + [H] (hydrogen atom), 402.4
- C-H: CC(=O)NC12CCCCC1[CH]CN(C)CC2 + [H] (hydrogen atom), 402.9
- C-H: CC(=O)NC12[CH]CN(C)CCC1CCCC2 + [H] (hydrogen atom), 407.9
- C-H: CC(=O)NC12CCC[CH]C1CCN(C)CC2 + [H] (hydrogen atom), 412.8
- C-H: CC(=O)NC12CC[CH]CC1CCN(C)CC2 + [H] (hydrogen atom), 413.8
- C-H: CC(=O)NC12C[CH]CCC1CCN(C)CC2 + [H] (hydrogen atom), 415.5
- C-H: CC(=O)NC12[CH]CCCC1CCN(C)CC2 + [H] (hydrogen atom), 417.2
- C-H: [CH2]C(=O)NC12CCCCC1CCN(C)CC2 + [H] (hydrogen atom), 422.7

C=CC(=C)COC:

- C-O: [CH2]C(=C)C=C + C[O] (methoxy radical), 306.6
- C-H: C=CC(=C)[CH]OC + [H] (hydrogen atom), 348.4
- C-O: C=CC(=C)C[O] + [CH3] (methyl radical), 349.4
- C-C: C=[C]C=C + [CH2]OC, 366.4
- C-H: [CH2]OCC(=C)C=C + [H] (hydrogen atom), 403.4
- C-H: C=[C]C(=C)COC + [H] (hydrogen atom), 426.1
- C-H: [CH]=CC(=C)COC + [H] (hydrogen atom), 463.2
- C-H: [CH]=C(C=C)COC + [H] (hydrogen atom), 471.5
- C-C: [CH]=C (vinyl radical) + C=[C]COC, 477.2

CCc1cocc1SC:

- C-S: CCc1cocc1[S] + [CH3] (methyl radical), 267.2
- C-C: [CH3] (methyl radical) + [CH2]c1cocc1SC, 327.2
- C-H: C[CH]c1cocc1SC + [H] (hydrogen atom), 370.5
- C-S: CCc1[c]coc1 + C[S], 389.1
- C-H: [CH2]Sc1cocc1CC + [H] (hydrogen atom), 395.9
- C-H: [CH2]Cc1cocc1SC + [H] (hydrogen atom), 427.6
- C-C: [CH2]C (ethyl radical) + CSc1[c]coc1, 463.2
- C-H: CCc1[c]occ1SC + [H] (hydrogen atom), 498.8
- C-H: CCc1co[c]c1SC + [H] (hydrogen atom), 502.5

C#Cc1ccc2c(S)c[nH]c2c1:

- S-H: C#Cc1ccc2c([S])c[nH]c2c1 + [H] (hydrogen atom), 314.0
- N-H: C#Cc1ccc2c(c1)[N]C=C2S + [H] (hydrogen atom), 363.1
- C-S: C#Cc1ccc2[c]c[nH]c2c1 + [SH] (sulfanyl radical), 399.3
- C-H: C#Cc1[c]cc2c(S)c[nH]c2c1 + [H] (hydrogen atom), 478.3
- C-H: C#Cc1[c]c2[nH]cc(S)c2cc1 + [H] (hydrogen atom), 480.4
- C-H: C#Cc1ccc2c(S)[c][nH]c2c1 + [H] (hydrogen atom), 496.4
- C-H: [C]#Cc1ccc2c(S)c[nH]c2c1 + [H] (hydrogen atom), 537.7
- C-C: [C]#C + Sc1c[nH]c2c[c]ccc12, 587.1

NC1CCC(F)C1=O:

- C-H: N[C]1CCC(F)C1=O + [H] (hydrogen atom), 301.2
- C-N: [NH2] (amino radical) + O=C1[CH]CCC1F, 322.4
- C-H: NC1CC[C](F)C1=O + [H] (hydrogen atom), 365.6
- C-H: NC1C[CH]C(F)C1=O + [H] (hydrogen atom), 413.3
- C-H: NC1[CH]CC(F)C1=O + [H] (hydrogen atom), 413.7
- N-H: [NH]C1CCC(F)C1=O + [H] (hydrogen atom), 418.6
- C-F: NC1CC[CH]C1=O + [F] (fluorine atom), 420.8

C=CC(OC)OCC=COC:

- C-O: C=CC(OC)OCC=C[O] + [CH3] (methyl radical), 261.4
- C-O: C=CC([O])OC + [CH2]C=COC, 294.9
- C-O: C=C[CH]OCC=COC + C[O] (methoxy radical), 306.9
- C-O: C=C[CH]OC + COC=CC[O], 310.6
- C-H: C=CC(OC)O[CH]C=COC + [H] (hydrogen atom), 346.7
- C-O: C=CC([O])OCC=COC + [CH3] (methyl radical), 350.3
- C-H: C=C[C](OC)OCC=COC + [H] (hydrogen atom), 351.7
- C-H: [CH2]OC(C=C)OCC=COC + [H] (hydrogen atom), 404.4
- C-C: [CH]=C (vinyl radical) + CO[CH]OCC=COC, 410.3
- C-C: [CH2]OC(C=C)OC + [CH]=COC, 413.9
- C-H: [CH2]OC=CCOC(C=C)OC + [H] (hydrogen atom), 415.3
- C-O: [CH]=CCOC(C=C)OC + C[O] (methoxy radical), 425.4
- C-H: C=CC(OC)OCC=[C]OC + [H] (hydrogen atom), 453.9
- C-H: C=[C]C(OC)OCC=COC + [H] (hydrogen atom), 462.5
- C-H: C=CC(OC)OC[C]=COC + [H] (hydrogen atom), 464.0
- C-H: [CH]=CC(OC)OCC=COC + [H] (hydrogen atom), 466.4

NNC1CNCNC1:

- N-N: [NH2] (amino radical) + [NH]C1CNCNC1, 266.7
- C-N: [NH]N + [CH]1CNCNC1, 286.0
- N-H: N[N]C1CNCNC1 + [H] (hydrogen atom), 330.7
- N-H: [NH]NC1CNCNC1 + [H] (hydrogen atom), 341.3
- C-H: NNC1[CH]NCNC1 + [H] (hydrogen atom), 386.2
- C-H: NN[C]1CNCNC1 + [H] (hydrogen atom), 387.5
- C-H: NNC1CN[CH]NC1 + [H] (hydrogen atom), 389.3
- N-H: NNC1C[N]CNC1 + [H] (hydrogen atom), 403.2